Conformers (calculated, gas phase, atoms numbered as in the SMILES, hydrogens last, ±0.004 eV)

CO/N=C/C=C\Cc1ccccc1:

| conformer | shape | energy above the lowest (eV) |
| --- | --- | --- |
| 1 | C1-O2-N3-C4 -178°; N3-C4-C5-C6 -179°; C5-C6-C7-C8 114°; C6-C7-C8-C9 116° | 0.000 |
| 2 | C1-O2-N3-C4 179°; N3-C4-C5-C6 178°; C5-C6-C7-C8 -109°; C6-C7-C8-C9 -130° | 0.000 |
| 3 | C1-O2-N3-C4 -179°; N3-C4-C5-C6 -179°; C5-C6-C7-C8 -118°; C6-C7-C8-C9 -114° | 0.001 |
| 4 | C1-O2-N3-C4 -179°; N3-C4-C5-C6 -180°; C5-C6-C7-C8 -115°; C6-C7-C8-C9 -113° | 0.001 |
| 5 | C1-O2-N3-C4 180°; N3-C4-C5-C6 -180°; C5-C6-C7-C8 -121°; C6-C7-C8-C9 -114° | 0.002 |

CO/N=C\C=C/Cc1ccccc1:

| conformer | shape | energy above the lowest (eV) |
| --- | --- | --- |
| 1 | C1-O2-N3-C4 180°; N3-C4-C5-C6 178°; C5-C6-C7-C8 117°; C6-C7-C8-C9 123° | 0.000 |
| 2 | C1-O2-N3-C4 178°; N3-C4-C5-C6 179°; C5-C6-C7-C8 113°; C6-C7-C8-C9 112° | 0.002 |
| 3 | C1-O2-N3-C4 -180°; N3-C4-C5-C6 179°; C5-C6-C7-C8 121°; C6-C7-C8-C9 102° | 0.006 |

CO/N=C\C=C\Cc1ccccc1:

| conformer | shape | energy above the lowest (eV) |
| --- | --- | --- |
| 1 | C1-O2-N3-C4 -180°; N3-C4-C5-C6 -179°; C5-C6-C7-C8 0°; C6-C7-C8-C9 89° | 0.000 |
| 2 | C1-O2-N3-C4 -180°; N3-C4-C5-C6 -179°; C5-C6-C7-C8 122°; C6-C7-C8-C9 -66° | 0.002 |
| 3 | C1-O2-N3-C4 -178°; N3-C4-C5-C6 179°; C5-C6-C7-C8 118°; C6-C7-C8-C9 134° | 0.004 |
| 4 | C1-O2-N3-C4 180°; N3-C4-C5-C6 -180°; C5-C6-C7-C8 121°; C6-C7-C8-C9 98° | 0.006 |